Conformers, computed (isolated molecules, atoms numbered as in the SMILES, hydrogens last, ±0.1 kcal/mol)

NS(=O)(=O)[C@H]1[C@@H]2NC[C@H](F)[C@]23CCCCS[C@@H]13:

conformer,shape,energy above the lowest (kcal/mol)
1,H18-N1-S2-O3 -21°; N1-S2-C5-C6 -161°,0.00
2,H18-N1-S2-O3 -145°; N1-S2-C5-C6 -161°,0.20
3,H18-N1-S2-O3 175°; N1-S2-C5-C6 -156°,0.74
4,H18-N1-S2-O3 145°; N1-S2-C5-C6 -53°,0.90
5,H18-N1-S2-O3 -9°; N1-S2-C5-C6 71°,1.87

NS(=O)(=O)[C@H]1[C@@H]2NC[C@H](F)[C@@]23CCCCS[C@@H]13:

conformer,shape,energy above the lowest (kcal/mol)
1,H18-N1-S2-O3 27°; N1-S2-C5-C6 -50°,0.00
2,H18-N1-S2-O3 -143°; N1-S2-C5-C6 -166°,0.35
3,H18-N1-S2-O3 53°; N1-S2-C5-C6 -54°,1.14
4,H18-N1-S2-O3 -138°; N1-S2-C5-C6 74°,1.44
5,H18-N1-S2-O3 44°; N1-S2-C5-C6 -163°,1.91

NS(=O)(=O)[C@H]1[C@@H]2NC[C@@H](F)[C@@]23CCCCS[C@H]13:

conformer,shape,energy above the lowest (kcal/mol)
1,H18-N1-S2-O3 3°; N1-S2-C5-C6 -172°,0.00
2,H18-N1-S2-O3 -4°; N1-S2-C5-C6 68°,0.23
3,H18-N1-S2-O3 46°; N1-S2-C5-C6 -171°,0.46
4,H18-N1-S2-O3 3°; N1-S2-C5-C6 -53°,1.50

C1CCC[C@H]2SCOC[C@H]2CC1:

conformer,shape,energy above the lowest (kcal/mol)
1,C4 on C5 equatorial; C11 on C10 axial,0.00
2,C4 on C5 axial; C11 on C10 equatorial,4.74
3,differs in other angles,5.89
4,differs in other angles,6.22

C#C[C@H](CC[C@H]1S[C@H](NC)SC[C@H]1C(=O)CS)[C@H]1CCN[C@@H]1F:

conformer,shape,energy above the lowest (kcal/mol)
1,C2-C3-C4-C5 -63°; C3-C4-C5-C6 175°; C4-C5-C6-S7 67°; S7-C8-N9-C10 71°; C12-C13-C14-O15 6°; C5 on C6 axial; N9 on C8 equatorial; C14 on C13 equatorial,0.00
2,C2-C3-C4-C5 61°; C3-C4-C5-C6 -165°; C4-C5-C6-S7 176°; S7-C8-N9-C10 161°; C12-C13-C14-O15 13°; C5 on C6 axial; N9 on C8 equatorial; C14 on C13 equatorial,2.65
3,C2-C3-C4-C5 134°; C3-C4-C5-C6 62°; C4-C5-C6-S7 70°; S7-C8-N9-C10 77°; C12-C13-C14-O15 -130°; C5 on C6 equatorial; N9 on C8 axial; C14 on C13 axial,3.04
4,C2-C3-C4-C5 51°; C3-C4-C5-C6 53°; C4-C5-C6-S7 56°; S7-C8-N9-C10 70°; C12-C13-C14-O15 116°,3.80
5,C2-C3-C4-C5 -62°; C3-C4-C5-C6 -88°; C4-C5-C6-S7 179°; S7-C8-N9-C10 176°; C12-C13-C14-O15 141°; C5 on C6 equatorial; N9 on C8 axial; C14 on C13 axial,3.99

C#C[C@H](CC[C@H]1S[C@H](NC)SC[C@@H]1C(=O)CS)[C@@H]1CCN[C@H]1F:

conformer,shape,energy above the lowest (kcal/mol)
1,C2-C3-C4-C5 58°; C3-C4-C5-C6 54°; C4-C5-C6-S7 52°; S7-C8-N9-C10 -52°; C12-C13-C14-O15 -157°; C5 on C6 axial; N9 on C8 equatorial; C14 on C13 axial,0.00
2,C2-C3-C4-C5 63°; C3-C4-C5-C6 -168°; C4-C5-C6-S7 -179°; S7-C8-N9-C10 63°; C12-C13-C14-O15 102°,1.43
3,C2-C3-C4-C5 61°; C3-C4-C5-C6 177°; C4-C5-C6-S7 67°; S7-C8-N9-C10 62°; C12-C13-C14-O15 -83°,3.20
4,C2-C3-C4-C5 -70°; C3-C4-C5-C6 77°; C4-C5-C6-S7 64°; S7-C8-N9-C10 61°; C12-C13-C14-O15 148°,3.49
5,C2-C3-C4-C5 -60°; C3-C4-C5-C6 -149°; C4-C5-C6-S7 62°; S7-C8-N9-C10 178°; C12-C13-C14-O15 -115°,3.54